Computed enthalpies of isomers (gas phase, 298.15 K, machine-learned potential, ±0.9 kJ/mol)

**C12H14O3**

isomer: ΔH relative to the lowest isomer listed (kJ/mol)
C=C(CO/C=C\Oc1ccccc1)OC: 1.0
C=C(CO/C=C/Oc1ccccc1)OC: 0.0

**C9H16O2Si**

C=CC(=O)/C=C/[C@@H](O)[Si](C)(C)C: 0.0
C=CC(=O)/C=C\[C@@H](O)[Si](C)(C)C: 2.1

**C8H14OS**

C=C[C@@H](O)C[C@H](C=C)SC: 0.0
C=C[C@@H](O)C[C@@H](C=C)SC: 1.7

**C7H10NO4P**

CP(C)[C@@H]1C(=O)NC(=O)[C@H]1C(=O)O: 0.0
CP(C)[C@@H]1C(=O)NC(=O)[C@@H]1C(=O)O: 12.1

**C19H21NO3S**

C#C[C@@H]1CCCCC[C@]1(O)S(=O)(=O)Nc1cccc2ccccc12: 3.7
C#C[C@@H]1CCCCC[C@@]1(O)S(=O)(=O)Nc1cccc2ccccc12: 0.0

**C8H7NO3**

O=C(O)[C@@H]1O[C@H]1c1ccncc1: 0.0
O=C(O)[C@@H]1O[C@@H]1c1ccncc1: 6.6

**C13H16FN7O2S**

O=C(Nc1c[nH]nn1)[C@@H]1CCCC[C@]1(F)N[C@H]1COc2snnc21: 0.0
O=C(Nc1c[nH]nn1)[C@@H]1CCCC[C@]1(F)N[C@@H]1COc2snnc21: 2.0
O=C(Nc1c[nH]nn1)[C@@H]1CCCC[C@@]1(F)N[C@@H]1COc2snnc21: 15.5
O=C(Nc1c[nH]nn1)[C@@H]1CCCC[C@@]1(F)N[C@H]1COc2snnc21: 16.9

**C5H9NO3S**

COC(=O)/C=N\C[S@@](C)=O: 0.5
COC(=O)/C=N/C[S@@](C)=O: 0.0